**Electron affinities of radicals, calculated (isolated molecules, 298.15 K, machine-learned potential, ±0.5 kcal/mol)**

radical: anion | electron affinity (kcal/mol)
N#C[CH]C(O)C(=O)CC(F)F: N#C[CH-]C(O)C(=O)CC(F)F | 55.8
N#CC[C](O)C(=O)CC(F)F: N#CC[C-](O)C(=O)CC(F)F | 54.1
N#CCC([O])C(=O)CC(F)F: N#CCC([O-])C(=O)CC(F)F | 77.2
N#CCC(O)C(=O)[CH]C(F)F: N#CCC(O)C(=O)[CH-]C(F)F | 79.7